Vibrations (computed, isolated molecules, harmonic)

C#Cc1ccc2cccc(S)c2c1, C12H8S:

Vibrational wavenumbers, cm⁻¹: 73, 111, 131, 176, 196, 232, 245, 365, 394, 403, 425, 439, 515, 532, 548, 550, 625, 662, 665, 683, 690, 762, 793, 842, 848, 899, 914, 919, 946, 982, 992, 1012, 1078, 1164, 1165, 1179, 1222, 1250, 1281, 1343, 1397, 1405, 1463, 1477, 1538, 1603, 1637, 1666, 2165, 2688, 3180, 3182, 3194, 3208, 3209, 3211, 3462
Zero-point energy: 97.1 kcal/mol
Entropy at 298.15 K (vibrations below 60 cm^-1 counted as 60): 428.4 J/(mol K)
Rotational constants (GHz): 1.118, 0.561, 0.374

C#Cc1cccc2ccc(-c3ccccc3)cc12, C18H12:

Vibrational wavenumbers, cm⁻¹: 47, 54, 75, 113, 134, 173, 196, 258, 275, 324, 370, 412, 414, 446, 462, 496, 521, 552, 565, 581, 590, 619, 627, 661, 684, 705, 710, 712, 761, 773, 806, 851, 859, 865, 881, 918, 928, 939, 982, 990, 991, 1006, 1016, 1036, 1049, 1062, 1090, 1102, 1167, 1173, 1185, 1202, 1227, 1244, 1293, 1302, 1312, 1342, 1359, 1400, 1416, 1464, 1480, 1490, 1531, 1548, 1616, 1628, 1635, 1652, 1671, 2160, 3175, 3178, 3179, 3181, 3190, 3192, 3196, 3196, 3198, 3209, 3209, 3461
Zero-point energy: 148.3 kcal/mol
Entropy at 298.15 K (vibrations below 60 cm^-1 counted as 60): 488.4 J/(mol K)
Rotational constants (GHz): 0.897, 0.253, 0.202

C#Cc1cccc2ccc(C(=O)OC)cc12, C14H10O2:

Vibrational wavenumbers, cm⁻¹: 40, 66, 93, 112, 148, 150, 168, 190, 262, 294, 309, 362, 364, 443, 452, 494, 499, 509, 572, 575, 623, 631, 652, 664, 710, 761, 777, 796, 814, 863, 872, 906, 930, 943, 991, 1000, 1008, 1049, 1085, 1140, 1159, 1186, 1186, 1224, 1224, 1249, 1291, 1320, 1355, 1397, 1417, 1475, 1478, 1490, 1496, 1508, 1547, 1622, 1636, 1670, 1775, 2162, 3066, 3148, 3180, 3181, 3184, 3197, 3210, 3216, 3218, 3461
Zero-point energy: 124.7 kcal/mol
Entropy at 298.15 K (vibrations below 60 cm^-1 counted as 60): 484.2 J/(mol K)
Rotational constants (GHz): 0.928, 0.367, 0.263

C#Cc1cccc2ccc(C(F)(F)F)cc12, C13H7F3:

Vibrational wavenumbers, cm⁻¹: 19, 66, 100, 118, 168, 178, 207, 277, 322, 342, 388, 427, 443, 469, 501, 508, 569, 571, 588, 598, 617, 629, 667, 700, 710, 750, 764, 805, 851, 868, 887, 931, 933, 982, 995, 1048, 1079, 1101, 1167, 1175, 1187, 1206, 1232, 1250, 1293, 1347, 1356, 1401, 1420, 1478, 1502, 1548, 1628, 1638, 1683, 2163, 3183, 3186, 3199, 3207, 3212, 3216, 3460
Zero-point energy: 100.8 kcal/mol
Entropy at 298.15 K (vibrations below 60 cm^-1 counted as 60): 466.6 J/(mol K)
Rotational constants (GHz): 0.930, 0.366, 0.275